## Calculated heats of reaction (gas phase, 298.15 K, from a machine-learned potential, ±0.8 kcal/mol)

| reaction | type | heat of reaction (kcal/mol) |
| --- | --- | --- |
| COC1CC1c1cccc([N+](=O)[O-])c1 + O -> COC1CC1c1ccccc1 + O[N+](=O)[O-] | reverse of the nitration of the aromatic ring with nitric acid | 31.1 |
| COCCCc1ccccc1 -> COC1CC1c1ccccc1 + [H][H] | reverse of the opening of the three-membered ring with hydrogen | 35.2 |
| CS(=O)C1CN(Cl)CCO1 + O -> CSC1CN(Cl)CCO1 + OO | reverse of the oxidation of the sulfur atom with hydrogen peroxide | 48.8 |
| CSC1CN(Cl)CC(Cl)O1 + Cl -> CSC1CN(Cl)CCO1 + ClCl | reverse of the chlorination of a saturated carbon | 30.9 |
| CC(N)c1ccc(C(F)(F)F)cc1[N+](=O)[O-] + O -> CC(N)c1ccc(C(F)(F)F)cc1 + O[N+](=O)[O-] | reverse of the nitration of the aromatic ring with nitric acid | 26.1 |
| CC(N)c1ccc(C(F)(F)F)c(Cl)c1 + Cl -> CC(N)c1ccc(C(F)(F)F)cc1 + ClCl | reverse of the chlorination of the aromatic ring | 26.3 |
| NC(=O)CNS(=O)(=O)c1cccc(CO)c1 -> N#CCNS(=O)(=O)c1cccc(CO)c1 + O | reverse of the addition of water to the C≡N bond | 24.1 |
| N#CCNS(=O)(=O)c1cc(Cl)cc(CO)c1 + Cl -> N#CCNS(=O)(=O)c1cccc(CO)c1 + ClCl | reverse of the chlorination of the aromatic ring | 28.0 |